# Tautomeric equilibria, calculated (isolated molecules, 298.15 K, machine-learned potential, ±1.2 kJ/mol)

tautomer A,tautomer B,ΔH (A to B) (kJ/mol),ΔG (A to B) (kJ/mol)
Oc1cnno1,O=C1CN=NO1,-13.0,-12.9
Oc1cnno1,O=c1cn[nH]o1,15.2,16.9
Oc1cnns1,O=c1cn[nH]s1,-13.8,-14.0
Oc1cnns1,O=C1CN=NS1,2.7,0.9
Oc1cnon1,O=c1cno[nH]1,34.9,34.3
Oc1conn1,O=C1CON=N1,15.7,14.6